Reaction energies (computed, isolated molecules, 298.15 K, machine-learned potential, ±2 kJ/mol):

reaction: type; ΔH (kJ/mol); ΔG (kJ/mol); log10 K
- O=S1(=O)CCC=C1Br + O = O=S1(=O)CCCC1(O)Br: addition of water to the C=C bond; -64; -14; 2.5
- O=S1(=O)CCC=C1Br + ClCl = O=S1(=O)C(Br)=CCC1Cl + Cl: chlorination of a saturated carbon; -100; -97; 16.9
- O=S1(=O)CCC=C1Br + [H][H] = O=S1(=O)CCCC1Br: hydrogenation of the C=C bond; -128; -90; 15.8
- O=S1(=O)CCC=C1Br + Br = O=S1(=O)CCCC1(Br)Br: addition of hydrogen bromide to the C=C bond; -49; -2; 0.3
- CCn1nnc(Br)n1 + ClCl = CC(Cl)n1nnc(Br)n1 + Cl: chlorination of a saturated carbon; -111; -107; 18.8
- CCn1nnc(Br)n1 + C = CC + Cn1nnc(Br)n1: exchange of groups with methane; 21; 17; -2.9
- CCn1nnc(Br)n1 + Cl = CCn1nnc(Cl)n1 + Br: exchange of bromine for chlorine; 3; 3; -0.5
- CCn1nnc(Br)n1 + ClCl = ClCCn1nnc(Br)n1 + Cl: chlorination of a saturated carbon; -108; -105; 18.4
- NCc1cscn1 + O[N+](=O)[O-] = NCc1csc([N+](=O)[O-])n1 + O: nitration of the aromatic ring with nitric acid; -99; -94; 16.4
- NCc1cscn1 + ClCl = NCc1csc(Cl)n1 + Cl: chlorination of the aromatic ring; -112; -111; 19.4
- NCc1cscn1 + C = CN + Cc1cscn1: exchange of groups with methane; 18; 10; -1.7
- NCc1cscn1 + O[N+](=O)[O-] = NCc1ncsc1[N+](=O)[O-] + O: nitration of the aromatic ring with nitric acid; -99; -92; 16.1